Electron affinities of radicals (computed, gas phase, 298.15 K, machine-learned potential, ±2 kJ/mol)

| radical | anion | electron affinity (kJ/mol) |
| --- | --- | --- |
| [C]#CC1CCCCC1C(C)(C)C | [C-]#CC1CCCCC1C(C)(C)C | 295 |